# Geometry, computed (isolated molecules, Å, at the energy minimum)

28
C10H12O5S
H -1.4591 1.9674 -2.1745
O 3.5305 -0.6069 -0.9998
C -1.6074 0.4169 2.4915
H -2.1936 1.1795 0.0318
C -1.1836 0.9887 -0.2949
H -1.9561 -2.4628 2.2338
H -1.3244 0.4078 3.5426
O -0.5887 -0.1977 1.7610
S -3.1742 -0.4615 2.3856
O -4.0229 0.1335 3.3756
C -0.7696 1.4114 -1.5560
C 4.3149 0.1018 -3.3846
H 4.3741 0.5040 -4.3891
O -3.5869 -0.5137 1.0137
O 3.0045 0.4353 -2.9151
C -0.2960 0.2705 0.4977
H -1.8204 1.4398 2.1763
H 1.6565 -0.6076 0.6572
C 0.4975 1.1106 -2.0316
H -3.6446 -2.6876 2.7768
C 1.3670 0.3722 -1.2288
C 2.7393 0.0067 -1.6726
H 0.8122 1.4324 -3.0116
C 0.9744 -0.0455 0.0367
C -2.7403 -2.0941 2.8886
H 4.4488 -0.9764 -3.3924
H 5.0698 0.5502 -2.7445
H -2.4216 -2.0748 3.9267

Structure: COC(=O)c1cccc(OCS(C)(=O)=O)c1

21
C9H9NO2
N -2.6420 2.0131 2.8800
O -1.2932 -0.7319 -1.9667
C 0.6348 -0.3609 0.2677
H 0.2612 0.2430 -2.9415
C -0.4585 1.0068 1.9073
C 1.8647 -0.0590 0.8535
C 1.9235 0.7692 1.9623
H 2.8801 0.9936 2.4107
C -0.5379 0.1795 0.7821
C 0.7619 1.3073 2.5050
C -0.6777 -0.2657 -3.1579
O 0.6863 -1.1951 -0.8095
C -0.5389 -1.6905 -1.3121
H -1.3725 0.4297 -3.6162
H -0.4882 -1.0969 -3.8414
C -1.6676 1.5641 2.4440
H -0.2425 -2.4945 -1.9873
H 2.7588 -0.4901 0.4273
H 0.7948 1.9510 3.3706
H -1.1529 -2.0713 -0.4967
H -1.4943 -0.0014 0.3188

Structure: COCOc1cccc(C#N)c1

23
C9H10O4
C 0.4459 -0.3335 -0.3101
H -1.3878 -2.1443 0.2839
C 0.1732 1.8440 -2.0321
H -1.2849 -0.3557 3.8645
C 2.8546 -0.4903 -0.7671
H -1.9112 1.7847 -1.4892
H -2.8798 -0.6678 3.1409
H 2.2898 1.6388 -2.3820
C 1.5490 0.1751 -1.0003
H 0.5973 -1.1522 0.3756
C 1.4248 1.2599 -1.8610
O 3.8636 0.0666 -1.4692
H -2.9429 -1.6194 1.0161
O 3.0257 -1.4331 -0.0362
C -1.8958 -1.3620 0.8467
O -1.9520 -0.1701 0.0916
H 4.6503 -0.4437 -1.2418
C -0.9321 1.3457 -1.3620
C -0.7977 0.2511 -0.5061
O -1.2120 -1.2239 2.0433
C -1.8569 -0.3369 2.9430
H 0.0580 2.6893 -2.6951
H -1.8793 0.6778 2.5464

Structure: COCOc1cccc(C(=O)O)c1

26
C10H12O4
O -2.0790 -1.6078 -0.4065
C -1.4395 0.6489 -0.1933
O 2.0052 0.9164 1.0855
H 3.2223 -0.3740 1.9736
H 1.4909 -0.8582 1.9968
O 2.4413 -1.2388 0.2861
H 3.4178 0.1129 -0.9526
H 4.4720 -0.8782 0.0815
H -1.0358 4.0008 -0.0242
C 0.7510 1.1987 0.6169
C -1.7558 1.9981 -0.2997
C 2.2945 -0.4270 1.4009
H -2.7339 2.2813 -0.6578
H -3.2925 -2.4969 -1.8362
H 1.1942 3.2785 0.7925
O -3.5652 -0.0464 -1.0242
C -0.1840 0.2348 0.2583
H -2.5900 -3.5473 -0.5734
H 0.0488 -0.8162 0.2946
C 0.4441 2.5545 0.5088
C -2.4787 -0.3392 -0.5887
C -3.0508 -2.5886 -0.7806
C 3.5549 -0.8748 -0.5133
H 3.6310 -1.6175 -1.3003
H -3.9586 -2.4624 -0.1967
C -0.8041 2.9483 0.0518

Structure: COCOc1cccc(C(=O)OC)c1

25
C10H12O3
C 0.0073 -0.4380 -0.0217
O -2.0986 -1.9408 0.9712
O 1.4229 0.4859 -1.7780
H 0.6224 -1.2853 -2.4691
C 0.6194 0.0605 2.2689
H 0.4401 -0.0273 3.3301
C -0.2227 -0.5616 1.3525
H -2.5941 -2.0726 3.3976
H -0.6901 -0.9048 -0.6994
H -0.1664 1.6205 -4.3500
H -1.7405 1.7631 -3.5340
H 2.7775 1.4999 0.0764
C -1.7093 -1.4600 3.2616
H 1.2577 -0.1021 -3.6641
H -0.8712 -1.9005 3.8012
H 2.3650 1.2887 2.5143
C 1.7038 0.8046 1.8099
O -0.6160 0.2172 -2.8918
H -0.2555 2.2528 -2.6893
H -1.8815 -0.4664 3.6747
C 0.6854 -0.2332 -2.7437
C 1.0937 0.3019 -0.4647
C 1.9422 0.9269 0.4523
C -1.4033 -1.3709 1.7877
C -0.6880 1.5416 -3.3927

Structure: COCOc1cccc(C(C)=O)c1

22
C9H10O3
H 2.0069 1.6280 -2.8450
C 2.5066 1.1289 1.7216
C -1.3936 -1.8507 0.1798
O -0.9750 -1.1051 -0.9452
H -3.0460 0.2161 -0.0780
H -0.5409 -2.3425 0.6463
H -3.9093 -1.2675 0.3896
C -3.2137 -0.4960 0.7297
O -1.9943 -1.0789 1.1598
C 0.1002 -0.2786 -0.7875
H 3.1493 2.1002 -0.6799
C 0.7214 -0.0165 0.4241
C 2.2956 1.4367 -0.7215
H -3.6336 0.0180 1.5877
H 0.3685 -0.4256 1.3583
C 1.6554 1.1731 -1.9302
O 2.1871 0.6573 2.7888
H 3.3594 1.8271 1.6455
H 0.0554 0.0975 -2.8897
C 1.8261 0.8404 0.4415
H -2.0908 -2.5824 -0.2322
C 0.5654 0.3204 -1.9635

Structure: COCOc1cccc(C=O)c1